## Computed conformers (isolated molecules, atoms numbered as in the SMILES, hydrogens last, machine-learned potential, ±0.004 eV)

### C#CC[C@H](c1nnns1)[C@H]1CC[C@@H]2NCS[C@]21C(C)=O

conformer	shape	ΔE (eV)
1	C2-C3-C4-C5 -171°; C3-C4-C5-N6 -41°; C3-C4-C10-C11 69°; S16-C17-C18-C19 77°; hydrogen bond N14-H···O20 2.16 Å	0.000
2	C2-C3-C4-C5 -68°; C3-C4-C5-N6 -157°; C3-C4-C10-C11 -60°; S16-C17-C18-C19 76°; hydrogen bond N14-H···O20 2.11 Å	0.088
3	C2-C3-C4-C5 -59°; C3-C4-C5-N6 -50°; C3-C4-C10-C11 69°; S16-C17-C18-C19 -52°	0.178
4	C2-C3-C4-C5 77°; C3-C4-C5-N6 -51°; C3-C4-C10-C11 80°; S16-C17-C18-C19 77°; hydrogen bond N14-H···O20 2.17 Å	0.179

### C#CC[C@H](c1nnns1)[C@H]1CC[C@@H]2NCS[C@@]21C(C)=O

conformer	shape	ΔE (eV)
1	C2-C3-C4-C5 -60°; C3-C4-C5-N6 163°; C3-C4-C10-C11 71°; S16-C17-C18-C19 91°	0.000
2	C2-C3-C4-C5 55°; C3-C4-C5-N6 -104°; C3-C4-C10-C11 -175°; S16-C17-C18-C19 37°	0.053
3	C2-C3-C4-C5 -176°; C3-C4-C5-N6 136°; C3-C4-C10-C11 57°; S16-C17-C18-C19 7°	0.062
4	C2-C3-C4-C5 -67°; C3-C4-C5-N6 -54°; C3-C4-C10-C11 -46°; S16-C17-C18-C19 19°	0.075